Calculated proton affinities (gas phase, 298.15 K, ±0.5 kcal/mol)

**NCC1CCCCNC1**

ion formed	atom	proton affinity (kcal/mol)
NCC1CCCC[NH2+]C1	N	238.3
[NH3+]CC1CCCCNC1	N	237.1

**CCc1cccnc1C#N**

ion formed	atom	proton affinity (kcal/mol)
CCc1ccc[nH+]c1C#N	N	213.1
CCc1cccnc1C#[NH+]	N	193.9

**CN(C)CC(=O)NCN**

ion formed	atom	proton affinity (kcal/mol)
C[NH+](C)CC(=O)NCN	N	230.9
CN(C)CC(=[OH+])NCN	O	224.8
CN(C)CC(=O)NC[NH3+]	N	224.0

**CCNCC=O**

ion formed	atom	proton affinity (kcal/mol)
CC[NH2+]CC=O	N	222.5